Calculated dissociation curves (gas phase, molecules kept rigid in the shapes that they have in contact, zero with the same shapes far apart, ±0.1 kcal/mol):

C=CC=C=O and uracil (O=c1cc[nH]c(=O)[nH]1), C···O:

{"distance_angstrom": 2.58, "interaction_energy_kcal_per_mol": -4.2}
{"distance_angstrom": 2.78, "interaction_energy_kcal_per_mol": -6.3}
{"distance_angstrom": 2.98, "interaction_energy_kcal_per_mol": -6.8}
{"distance_angstrom": 3.18, "interaction_energy_kcal_per_mol": -6.4}
{"distance_angstrom": 3.38, "interaction_energy_kcal_per_mol": -5.8}
{"distance_angstrom": 3.68, "interaction_energy_kcal_per_mol": -4.5}
{"distance_angstrom": 3.98, "interaction_energy_kcal_per_mol": -3.4}
{"distance_angstrom": 4.48, "interaction_energy_kcal_per_mol": -2.1}
{"distance_angstrom": 4.98, "interaction_energy_kcal_per_mol": -1.2}
{"distance_angstrom": 5.98, "interaction_energy_kcal_per_mol": -0.4}
{"distance_angstrom": 6.98, "interaction_energy_kcal_per_mol": -0.2}
{"distance_angstrom": 8.98, "interaction_energy_kcal_per_mol": 0.0}

BrC1C=CC=C1 and acetonitrile (CC#N), Br···H:

{"distance_angstrom": 2.57, "interaction_energy_kcal_per_mol": -3.3}
{"distance_angstrom": 2.77, "interaction_energy_kcal_per_mol": -4.6}
{"distance_angstrom": 2.97, "interaction_energy_kcal_per_mol": -4.9}
{"distance_angstrom": 3.17, "interaction_energy_kcal_per_mol": -4.8}
{"distance_angstrom": 3.37, "interaction_energy_kcal_per_mol": -4.3}
{"distance_angstrom": 3.67, "interaction_energy_kcal_per_mol": -3.6}
{"distance_angstrom": 3.97, "interaction_energy_kcal_per_mol": -2.9}
{"distance_angstrom": 4.47, "interaction_energy_kcal_per_mol": -2.0}
{"distance_angstrom": 4.97, "interaction_energy_kcal_per_mol": -1.3}
{"distance_angstrom": 5.97, "interaction_energy_kcal_per_mol": -0.6}
{"distance_angstrom": 6.97, "interaction_energy_kcal_per_mol": -0.3}
{"distance_angstrom": 8.97, "interaction_energy_kcal_per_mol": -0.1}

water (O) and ethanol (CCO), H···O:

{"distance_angstrom": 1.50, "interaction_energy_kcal_per_mol": -1.6}
{"distance_angstrom": 1.70, "interaction_energy_kcal_per_mol": -5.6}
{"distance_angstrom": 1.90, "interaction_energy_kcal_per_mol": -6.5}
{"distance_angstrom": 2.10, "interaction_energy_kcal_per_mol": -6.0}
{"distance_angstrom": 2.30, "interaction_energy_kcal_per_mol": -5.2}
{"distance_angstrom": 2.60, "interaction_energy_kcal_per_mol": -3.9}
{"distance_angstrom": 2.90, "interaction_energy_kcal_per_mol": -2.8}
{"distance_angstrom": 3.40, "interaction_energy_kcal_per_mol": -1.7}
{"distance_angstrom": 3.90, "interaction_energy_kcal_per_mol": -1.1}
{"distance_angstrom": 4.90, "interaction_energy_kcal_per_mol": -0.5}
{"distance_angstrom": 5.90, "interaction_energy_kcal_per_mol": -0.3}
{"distance_angstrom": 7.90, "interaction_energy_kcal_per_mol": -0.1}